Electron affinities of radicals, computed (gas phase, 298.15 K, ±0.02 eV)

| radical | anion | electron affinity (eV) |
| --- | --- | --- |
| N#Cc1cccnc1[O] | N#Cc1cccnc1[O-] | 3.484 |
| [NH]C(=O)c1cccnc1 | [NH-]C(=O)c1cccnc1 | 3.258 |
| [NH]Cc1cccnc1 | [NH-]Cc1cccnc1 | 1.161 |
| [NH]c1cccnc1C=O | [NH-]c1cccnc1C=O | 2.541 |
| [NH]c1ncccc1F | [NH-]c1ncccc1F | 2.191 |
| [NH]c1ncccc1O | [NH-]c1ncccc1O | 2.138 |
| Nc1ncccc1[O] | Nc1ncccc1[O-] | 2.151 |
| [NH]c1ncccc1S | [NH-]c1ncccc1S | 2.257 |
| Nc1ncccc1[S] | Nc1ncccc1[S-] | 2.449 |
| [O]c1cccnc1C=O | O=Cc1ncccc1[O-] | 3.151 |